## Computed deprotonation enthalpies of C=C(C)CC(=O)SC (isolated molecules, 298.15 K, machine-learned potential, ±0.5 kcal/mol)

| ion formed | atom | deprotonation enthalpy (kcal/mol) |
| --- | --- | --- |
| C=C(C)[CH-]C(=O)SC | C | 349.8 |